**Bond dissociation enthalpies, calculated (isolated molecules, 298.15 K, some bonds left out, machine-learned potential, ±2 kJ/mol)**

CS(=O)(=O)c1nc(C#N)cc(C(N)=O)n1:

| bond | radicals formed | bond dissociation enthalpy (kJ/mol) |
| --- | --- | --- |
| C-S | C[S](=O)=O + N#Cc1cc(C(N)=O)n[c]n1 | 310 |
| C-S | [CH3] + N#Cc1cc(C(N)=O)nc([S](=O)=O)n1 | 317 |
| C-C | CS(=O)(=O)c1n[c]cc(C#N)n1 + N[C]=O | 420 |
| C-H | [CH2]S(=O)(=O)c1nc(C#N)cc(C(N)=O)n1 + [H] | 440 |
| N-H | CS(=O)(=O)c1nc(C#N)cc(C([NH])=O)n1 + [H] | 497 |
| C-H | CS(=O)(=O)c1nc(C#N)[c]c(C(N)=O)n1 + [H] | 498 |
| C-C | CS(=O)(=O)c1n[c]cc(C(N)=O)n1 + [C]#N | 517 |

Fc1ncc(Cc2ccccc2)cn1:

| bond | radicals formed | bond dissociation enthalpy (kJ/mol) |
| --- | --- | --- |
| C-H | Fc1ncc([CH]c2ccccc2)cn1 + [H] | 350 |
| C-C | [CH2]c1cnc(F)nc1 + [c]1ccccc1 | 383 |
| C-C | Fc1nc[c]cn1 + [CH2]c1ccccc1 | 393 |
| C-H | Fc1n[c]c(Cc2ccccc2)cn1 + [H] | 452 |
| C-H | Fc1ncc(Cc2[c]cccc2)cn1 + [H] | 472 |
| C-H | Fc1ncc(Cc2c[c]ccc2)cn1 + [H] | 472 |
| C-H | Fc1ncc(Cc2cc[c]cc2)cn1 + [H] | 473 |
| C-F | [F] + [c]1ncc(Cc2ccccc2)cn1 | 542 |

C=Cc1nc(N(C)C)co1:

| bond | radicals formed | bond dissociation enthalpy (kJ/mol) |
| --- | --- | --- |
| C-N | C=Cc1nc([N]C)co1 + [CH3] | 289 |
| C-H | [CH2]N(C)c1coc(C=C)n1 + [H] | 385 |
| C-N | C=Cc1n[c]co1 + C[N]C | 433 |
| C-H | C=[C]c1nc(N(C)C)co1 + [H] | 446 |
| C-H | C=Cc1nc(N(C)C)[c]o1 + [H] | 468 |
| C-H | [CH]=Cc1nc(N(C)C)co1 + [H] | 472 |
| C-C | [CH]=C + CN(C)c1co[c]n1 | 524 |

O=[N+]([O-])c1ccc(-c2cccc(C(F)F)c2)cc1:

| bond | radicals formed | bond dissociation enthalpy (kJ/mol) |
| --- | --- | --- |
| C-H | O=[N+]([O-])c1ccc(-c2cccc([C](F)F)c2)cc1 + [H] | 392 |
| C-C | O=[N+]([O-])c1ccc(-c2c[c]ccc2)cc1 + F[CH]F | 442 |
| C-F | O=[N+]([O-])c1ccc(-c2cccc([CH]F)c2)cc1 + [F] | 450 |
| C-H | O=[N+]([O-])c1ccc(-c2[c]ccc(C(F)F)c2)cc1 + [H] | 473 |
| C-H | O=[N+]([O-])c1c[c]c(-c2cccc(C(F)F)c2)cc1 + [H] | 474 |
| C-H | O=[N+]([O-])c1ccc(-c2c[c]cc(C(F)F)c2)cc1 + [H] | 474 |
| C-H | O=[N+]([O-])c1ccc(-c2[c]c(C(F)F)ccc2)cc1 + [H] | 475 |
| C-H | O=[N+]([O-])c1ccc(-c2cc[c]c(C(F)F)c2)cc1 + [H] | 476 |
| C-H | O=[N+]([O-])c1[c]cc(-c2cccc(C(F)F)c2)cc1 + [H] | 483 |
| C-C | O=[N+]([O-])c1cc[c]cc1 + FC(F)c1c[c]ccc1 | 497 |

COC(CO)(OC)C1CCC1:

| bond | radicals formed | bond dissociation enthalpy (kJ/mol) |
| --- | --- | --- |
| C-O | [CH3] + COC([O])(CO)C1CCC1 | 335 |
| C-C | CO[C](OC)C1CCC1 + [CH2]O | 354 |
| C-C | CO[C](CO)OC + [CH]1CCC1 | 370 |
| C-O | C[O] + CO[C](CO)C1CCC1 | 378 |
| C-H | COC([CH]O)(OC)C1CCC1 + [H] | 393 |
| C-O | [CH2]C(OC)(OC)C1CCC1 + [OH] | 400 |
| C-H | [CH2]OC(CO)(OC)C1CCC1 + [H] | 404 |
| C-H | COC(CO)(OC)[C]1CCC1 + [H] | 411 |
| C-H | COC(CO)(OC)C1C[CH]C1 + [H] | 420 |
| C-H | COC(CO)(OC)C1[CH]CC1 + [H] | 423 |
| O-H | COC(C[O])(OC)C1CCC1 + [H] | 445 |

CC(=O)CCC(O)CO:

| bond | radicals formed | bond dissociation enthalpy (kJ/mol) |
| --- | --- | --- |
| C-C | CC(=O)CC[CH]O + [CH2]O | 351 |
| C-C | C[C]=O + [CH2]CC(O)CO | 358 |
| C-C | [CH3] + O=[C]CCC(O)CO | 361 |
| C-C | [CH2]C(C)=O + [CH2]C(O)CO | 363 |
| C-C | [CH2]CC(C)=O + O[CH]CO | 370 |
| C-H | CC(=O)[CH]CC(O)CO + [H] | 378 |
| C-H | CC(=O)CC[C](O)CO + [H] | 396 |
| C-H | CC(=O)CCC(O)[CH]O + [H] | 398 |
| C-H | [CH2]C(=O)CCC(O)CO + [H] | 405 |
| C-O | CC(=O)CC[CH]CO + [OH] | 406 |
| C-O | [CH2]C(O)CCC(C)=O + [OH] | 407 |
| C-H | CC(=O)C[CH]C(O)CO + [H] | 416 |
| O-H | CC(=O)CCC([O])CO + [H] | 445 |
| O-H | CC(=O)CCC(O)C[O] + [H] | 446 |